**Bonds broken and formed (computed, isolated molecules, 298.15 K, bond dissociation enthalpies in kcal/mol, ±0.5 kcal/mol)**

NC(=O)CC#CCC(N)=O + ammonia, N → NCC#CCC(N)=O + formamide, NC=O; broken C-C in NC(=O)CC#CCC(N)=O 77.5, N-H in ammonia, N 107.2; formed C-N in NCC#CCC(N)=O 73.6, C-H in formamide, NC=O 93.8; ΔH 184.7 - 167.4 = 17.3 kcal/mol

NC(=O)CC#CCCc1ccccc1 + hydrogen peroxide, OO → hydroxylamine, NO + O=C(O)CC#CCCc1ccccc1; broken N-C in NC(=O)CC#CCCc1ccccc1 102.5, O-O in hydrogen peroxide, OO 50.1; formed N-O in hydroxylamine, NO 63.6, C-O in O=C(O)CC#CCCc1ccccc1 109.1; ΔH 152.6 - 172.7 = -20.1 kcal/mol

NC(=O)CC#CCCl + ammonia, N → NCC#CCCl + formamide, NC=O; broken C-C in NC(=O)CC#CCCl 76.8, N-H in ammonia, N 107.2; formed C-N in NCC#CCCl 73.6, C-H in formamide, NC=O 93.8; ΔH 184.0 - 167.4 = 16.6 kcal/mol

NC(=O)CC#CC[N+](=O)[O-] + hydrogen, [H][H] → O=[NH+][O-] + CC#CCC(N)=O; broken N-C in NC(=O)CC#CC[N+](=O)[O-] 47.7, H-H in hydrogen, [H][H] 104.1; formed N-H in O=[NH+][O-] 70.4, C-H in CC#CCC(N)=O 91.2; ΔH 151.8 - 161.6 = -9.8 kcal/mol

NC(=O)CC#CCc1ccccc1 + ammonia, N → NC#CCc1ccccc1 + acetamide, CC(N)=O; broken C-C in NC(=O)CC#CCc1ccccc1 122.8, N-H in ammonia, N 107.2; formed C-N in NC#CCc1ccccc1 119.0, C-H in acetamide, CC(N)=O 98.5; ΔH 230.0 - 217.5 = 12.5 kcal/mol